# Reaction thermochemistry (calculated, gas phase, 298.15 K, from a machine-learned potential, ±2 kJ/mol)

reaction: type | ΔH (kJ/mol)
CCNC(=O)NCN + hydrogen bromide, Br -> CCNC(=O)NCBr + ammonia, N: reverse of the exchange of bromine for amino | -12
ethylamine, CCN + O=C(O)NCBr -> CCNC(=O)NCBr + water, O: reverse of the hydrolysis of the C(=O)-N bond | -22
CCNC(=O)NCCl + hydrogen bromide, Br -> CCNC(=O)NCBr + hydrogen chloride, Cl: reverse of the exchange of bromine for chlorine | -11
ethane, CC + CNC(=O)NCBr -> CCNC(=O)NCBr + methane, C: reverse of the exchange of groups with methane | -20
O=C(NCBr)NCCCl + hydrogen chloride, Cl -> CCNC(=O)NCBr + chlorine, ClCl: reverse of the chlorination of a saturated carbon | 122
CCNC(=O)O + NCBr -> CCNC(=O)NCBr + water, O: reverse of the hydrolysis of the C(=O)-N bond | -1
CC(Cl)NC(=O)NCBr + hydrogen chloride, Cl -> CCNC(=O)NCBr + chlorine, ClCl: reverse of the chlorination of a saturated carbon | 133